## Tautomers (computed, isolated molecules, 298.15 K, ±0.4 kcal/mol)

tautomer A: tautomer B, ΔH (A to B) (kcal/mol), ΔG (A to B) (kcal/mol)
O=C(C=CCCl)CS: OC(C=S)C=CCCl, 14.2, 15.1
O=C(C=CCCl)CS: OC(C=CCCl)=CS, 3.4, 4.0
CC(C)(C)CC(=N)C=O: CC(C)(C)C=C(N)C=O, -1.4, -1.3
CS(=O)CC(N)=S: CS(=O)C=C(N)S, 15.2, 14.2
CS(=O)CC(N)=S: CS(=O)CC(=N)S, 11.1, 10.9
C#Cc1nnn[nH]1: C#Cc1nn[nH]n1, -1.2, -1.2
C#CCC[N+](=O)[O-]: C#CCC=[N+]([O-])O, 11.6, 11.4
O=C1NC(O)C1B(O)O: OB(O)C1C(O)=NC1O, 16.3, 16.3
O=C1NC(O)C1B(O)O: OB(O)C1=C(O)NC1O, 23.0, 22.7
CC(=O)NC(C)CC#N: CC(O)=NC(C)CC#N, 13.4, 13.7
CC(=O)NC(C)CC#N: C=C(O)NC(C)CC#N, 25.8, 26.5
CC(C)CCCC(N)=O: CC(C)CCCC(=N)O, 11.4, 12.1
CC(C)CCCC(N)=O: CC(C)CCC=C(N)O, 23.7, 24.2